A relaxed molecule: calculated positions (Å); atoms in no particular order

Positions:
H1 -1.821 -0.009 -0.367
C2 0.004 -0.139 -1.529
C3 1.040 -0.344 3.546
C4 1.130 0.541 1.304
C5 -0.747 0.129 -0.301
O6 -2.341 -0.514 -2.709
C7 -0.328 0.506 -4.074
H8 1.635 1.113 0.538
C9 -0.211 -0.886 3.281
C10 1.708 0.374 2.557
H11 -1.771 -1.130 1.824
H12 1.042 -0.458 -1.486
H13 2.677 0.806 2.763
C14 -0.123 -0.007 1.035
H15 -0.737 -1.439 4.047
H16 1.492 -0.474 4.518
H17 0.753 0.429 -4.180
O18 -0.267 1.192 -1.148
C19 -0.794 -0.714 2.030
H20 -0.815 0.333 -5.030
H21 -0.618 1.468 -3.659
S22 -0.905 -0.774 -2.957

Bonds of each atom but hydrogen, with their lengths:
C2: C5 1.464, H12 1.087, O18 1.411, S22 1.808
C3: C9 1.389, C10 1.393, H16 1.080
C4: H8 1.081, C10 1.390, C14 1.394
C5: H1 1.085, C2 1.464, C14 1.481, O18 1.441
O6: S22 1.480
C7: H17 1.089, H20 1.087, H21 1.087, S22 1.794
C9: C3 1.389, H15 1.081, C19 1.391
C10: C3 1.393, C4 1.390, H13 1.081
C14: C4 1.394, C5 1.481, C19 1.393
O18: C2 1.411, C5 1.441
C19: C9 1.391, H11 1.082, C14 1.393
S22: C2 1.808, O6 1.480, C7 1.794

Double bond: O6=S22
Aromatic bonds: C3:C9, C3:C10, C4:C10, C4:C14, C9:C19, C14:C19

SMILES: C[S@](=O)[C@H]1O[C@@H]1c1ccccc1

Atoms in the order of the SMILES: C7, S22, O6, C2, O18, C5, C14, C19, C9, C3, C10, C4